## Isomers, calculated (gas phase, 298.15 K)

### C8H11F3O3 (±1 kJ/mol)

isomer: enthalpy above the lowest of these (kJ/mol)
C=C[C@@H](OC/C=C/OC)OC(F)(F)F: 0.0
C=C[C@@H](OC/C=C\OC)OC(F)(F)F: 4.9

### C13H18BFN2O5S (±1.4 kJ/mol)

NN[C@@]1(F)CCOCS[C@]1(B(O)O)C(=O)COc1ccccc1: 0.0
NN[C@@]1(F)CCOCS[C@@]1(B(O)O)C(=O)COc1ccccc1: 4.5

### C11H21NOS (±3 kJ/mol)

CC(=O)[C@@H]1N[C@H](C(C)(C)C)C[C@H](C)S1: 0.0
CC[C@@H]1C[C@H]2C[C@@H](O)C[C@H]2N[C@H]1SC: 22.8
CO[C@@]12NCC[C@@H]1CSC[C@@H]2C(C)C: 52.5
OC[C@@H]1CCC[C@@H]2SCCCNC[C@H]12: 52.6
C[C@@H]1CN(C)CC[C@@H]2C[C@H](O)SC[C@H]21: 64.3
CC(C)[C@@H]1CC[C@@H]2COCS[C@H]2NC1: 83.9

### C10H12O2 (±2 kJ/mol)

COC/C=C\Oc1ccccc1: 0.0
C=C(C)CC(=O)/C=C(\O)C#CC: 54.8
C#CC/C(O)=C/C(=O)CC(=C)C: 64.2
C=C(C)CC(=O)C(=O)CC#CC: 79.5
C#CCCC(=O)C(=O)CC(=C)C: 91.7
C#CCCC(=O)C(=O)CCC=C: 103.5
C#CC/C(O)=C/C(=O)CC1CC1: 105.2
CC#CCC(=O)C(=O)CC1CC1: 119.7